## Calculated reaction thermochemistry (isolated molecules, 298.15 K, ±0.04 eV)

| reaction | type | reaction enthalpy (eV) |
| --- | --- | --- |
| N#Cc1ccc(C(=CCC(=O)O)C2CC2)cc1 + O ⇌ N#Cc1ccc(C(C(O)CC(=O)O)C2CC2)cc1 | addition of water to the C=C bond | -0.491 |
| N#Cc1ccc(C(=CCC(=O)O)C2CC2)cc1 + CN ⇌ CNC(=O)CC=C(c1ccc(C#N)cc1)C1CC1 + O | condensation of the acid with methylamine | -0.282 |